Calculated positions (Å) and forces (eV/Å, ±0.009), a distorted molecule. Atoms in the order of the SMILES, hydrogens last

# Br/C=C/C=N\C1CC1

Energy above the relaxed shape: 0.370 eV

Br1: at (-3.230, 1.307, -3.083); force (0.157, -0.102, 0.144)
C2: at (-1.965, 1.784, -1.784); force (-1.390, 2.671, -1.118)
C3: at (-1.208, 0.995, -1.111); force (0.233, -6.644, -0.418)
C4: at (-0.257, 1.350, -0.130); force (0.809, 1.527, 0.966)
N5: at (0.536, 0.657, 0.595); force (-0.107, -0.208, -0.128)
C6: at (0.573, -0.758, 0.498); force (-0.012, -0.030, -0.040)
C7: at (1.929, -1.376, 0.731); force (-0.027, 0.003, 0.007)
C8: at (0.875, -1.477, 1.787); force (0.024, 0.008, 0.017)
H9: at (-1.900, 2.848, -1.615); force (-0.206, 0.209, -0.182)
H10: at (-1.331, -0.162, -1.346); force (0.288, 2.441, 0.522)
H11: at (-0.217, 2.427, 0.016); force (0.230, 0.115, 0.233)
H12: at (-0.078, -1.267, -0.200); force (-0.010, 0.007, -0.008)
H13: at (2.737, -0.682, 0.896); force (0.014, 0.008, 0.007)
H14: at (2.171, -2.260, 0.161); force (0.004, -0.002, -0.006)
H15: at (0.980, -0.850, 2.658); force (0.005, 0.001, 0.005)
H16: at (0.396, -2.430, 1.946); force (-0.013, -0.006, -0.004)